Computed reaction enthalpies from bond strengths (isolated molecules, 298.15 K, bond dissociation enthalpies in kJ/mol, ±2 kJ/mol)

C=CCNC(=O)OCNC(C)=O + chloromethane (CCl) → CCNC(=O)OCNC(C)=O + vinyl chloride (C=CCl); broken C-C in C=CCNC(=O)OCNC(C)=O 393.8, C-Cl in chloromethane (CCl) 349.7; formed C-C in CCNC(=O)OCNC(C)=O 352.5, C-Cl in vinyl chloride (C=CCl) 396.0; ΔH 743.5 - 748.5 = -5.0 kJ/mol